**Deprotonation enthalpies (computed, gas phase, 298.15 K, from a machine-learned potential, ±0.5 kcal/mol)**

COC(=O)C(C=O)C=Cc1ccc(C#N)cc1

| ion formed | atom | deprotonation enthalpy (kcal/mol) |
| --- | --- | --- |
| COC(=O)[C-](C=O)C=Cc1ccc(C#N)cc1 | C | 315.1 |

COC(=O)C=CC(C=O)CN

| ion formed | atom | deprotonation enthalpy (kcal/mol) |
| --- | --- | --- |
| COC(=O)C=C[C-](C=O)CN | C | 330.4 |
| COC(=O)C=CC(C=O)C[NH-] | N | 379.5 |

COC(C=O)C=CB(O)O

| ion formed | atom | deprotonation enthalpy (kcal/mol) |
| --- | --- | --- |
| CO[C-](C=O)C=CB(O)O | C | 337.9 |
| COC(C=O)C=CB([O-])O | O | 353.5 |

COC(C=O)C=CC(C)C

| ion formed | atom | deprotonation enthalpy (kcal/mol) |
| --- | --- | --- |
| CO[C-](C=O)C=CC(C)C | C | 347.5 |